# Bond lengths and angles, calculated (gas phase, atoms numbered as in the SMILES, hydrogens last)

## O=C(O)CBCc1ccc([N+](=O)[O-])cc1

bond,length (Å)
O1=C2,1.206
C2-O3,1.348
C2-C4,1.493
C4-B5,1.573
B5-C6,1.568
C6-C7,1.513
C7:C8,1.398
C8:C9,1.387
C9:C10,1.386
C10-N11,1.467
N11=O12,1.223
N11-O13,1.222
C10:C14,1.386
C14:C15,1.387
C15:C7,1.399

angle,value (degrees)
O1-C2-O3,122.2
O1-C2-C4,125.7
O3-C2-C4,112.0
C2-C4-B5,115.8
C4-B5-C6,123.9
B5-C6-C7,101.3
C6-C7-C8,120.8
C6-C7-C15,120.3
C8-C7-C15,118.8
C7-C8-C9,120.9
C8-C9-C10,118.6
C9-C10-N11,118.9
C9-C10-C14,122.2
N11-C10-C14,118.9

## O=C(O)CCBO

bond,length (Å)
O1=C2,1.207
C2-O3,1.344
C2-C4,1.500
C4-C5,1.524
C5-B6,1.574
B6-O7,1.357

angle,value (degrees)
O1-C2-O3,122.5
O1-C2-C4,124.0
O3-C2-C4,113.5
C2-C4-C5,109.9
C4-C5-B6,112.1
C5-B6-O7,118.3